# Conformers of CC(=O)c1cccc(OCn2cnnc2)c1, calculated (isolated molecules, atoms numbered as in the SMILES, hydrogens last, from a machine-learned potential, ±0.004 eV)

conformer	shape	relative energy (eV)
1	C1-C2-C4-C5 -175°; C7-C8-O9-C10 96°; C8-O9-C10-N11 66°; O9-C10-N11-C12 67°	0.000
2	C1-C2-C4-C5 -1°; C7-C8-O9-C10 -167°; C8-O9-C10-N11 71°; O9-C10-N11-C12 68°	0.022
3	C1-C2-C4-C5 -1°; C7-C8-O9-C10 162°; C8-O9-C10-N11 -68°; O9-C10-N11-C12 109°	0.023
4	C1-C2-C4-C5 0°; C7-C8-O9-C10 102°; C8-O9-C10-N11 -68°; O9-C10-N11-C12 -75°	0.036
5	C1-C2-C4-C5 0°; C7-C8-O9-C10 -178°; C8-O9-C10-N11 180°; O9-C10-N11-C12 90°	0.043